## Conformers, computed (gas phase, atoms numbered as in the SMILES, hydrogens last, ±0.1 kcal/mol)

### C=C[C@@H](O)C1(B(O)O)CCC1

| conformer | shape | ΔE (kcal/mol) |
| --- | --- | --- |
| 1 | C1-C2-C3-O4 120°; C2-C3-O4-H16 -54°; C2-C3-C5-B6 -63°; C3-C5-B6-O7 -35°; C5-B6-O7-H17 1°; hydrogen bond O7-H···O4 1.91 Å | 0.00 |
| 2 | C1-C2-C3-O4 128°; C2-C3-O4-H16 -174°; C2-C3-C5-B6 -63°; C3-C5-B6-O7 -31°; C5-B6-O7-H17 2°; hydrogen bond O7-H···O4 1.93 Å | 1.03 |
| 3 | C1-C2-C3-O4 120°; C2-C3-O4-H16 -51°; C2-C3-C5-B6 -179°; C3-C5-B6-O7 33°; C5-B6-O7-H17 -1°; hydrogen bond O7-H···O4 1.88 Å | 5.11 |
| 4 | C1-C2-C3-O4 122°; C2-C3-O4-H16 -54°; C2-C3-C5-B6 67°; C3-C5-B6-O7 -142°; C5-B6-O7-H17 -176° | 6.95 |
| 5 | C1-C2-C3-O4 121°; C2-C3-O4-H16 -54°; C2-C3-C5-B6 64°; C3-C5-B6-O7 -141°; C5-B6-O7-H17 -176° | 7.85 |

### C=C[C@@H](O)[C@@H]1C[C@@H](SCOCC)[C@H](C(=O)C2(N)CCC2)[C@H](CC)O1

| conformer | shape | ΔE (kcal/mol) |
| --- | --- | --- |
| 1 | C1-C2-C3-O4 133°; C2-C3-O4-H29 -167°; C2-C3-C5-C6 -174°; C6-C7-S8-C9 -155°; C7-S8-C9-O10 -70°; C3 on C5 equatorial; S8 on C7 axial; C14 on C13 axial; C22 on C21 equatorial | 0.00 |
| 2 | C1-C2-C3-O4 8°; C2-C3-O4-H29 70°; C2-C3-C5-C6 63°; C6-C7-S8-C9 -82°; C7-S8-C9-O10 -102° | 1.72 |
| 3 | C1-C2-C3-O4 0°; C2-C3-O4-H29 174°; C2-C3-C5-C6 -61°; C6-C7-S8-C9 -122°; C7-S8-C9-O10 93°; hydrogen bond O4-H···O24 2.24 Å | 2.02 |
| 4 | C1-C2-C3-O4 -7°; C2-C3-O4-H29 -67°; C2-C3-C5-C6 -69°; C6-C7-S8-C9 -133°; C7-S8-C9-O10 62° | 2.70 |
| 5 | C1-C2-C3-O4 -9°; C2-C3-O4-H29 -53°; C2-C3-C5-C6 177°; C6-C7-S8-C9 -88°; C7-S8-C9-O10 67° | 6.74 |

### C=C[C@@H](O)[C@@H]1C[C@H](SCOCC)[C@@H](C(=O)C2(N)CCC2)[C@@H](CC)O1

| conformer | shape | ΔE (kcal/mol) |
| --- | --- | --- |
| 1 | C1-C2-C3-O4 136°; C2-C3-O4-H29 169°; C2-C3-C5-C6 -56°; C6-C7-S8-C9 116°; C7-S8-C9-O10 -62°; C3 on C5 equatorial; S8 on C7 equatorial; C14 on C13 equatorial; C22 on C21 axial; hydrogen bond O4-H···O24 2.18 Å | 0.00 |
| 2 | C1-C2-C3-O4 1°; C2-C3-O4-H29 -163°; C2-C3-C5-C6 -179°; C6-C7-S8-C9 122°; C7-S8-C9-O10 -66°; C3 on C5 equatorial; S8 on C7 equatorial; C14 on C13 equatorial; C22 on C21 axial | 0.36 |
| 3 | C1-C2-C3-O4 -7°; C2-C3-O4-H29 -67°; C2-C3-C5-C6 -75°; C6-C7-S8-C9 86°; C7-S8-C9-O10 58°; C3 on C5 equatorial; S8 on C7 equatorial; C14 on C13 equatorial; C22 on C21 axial | 0.36 |
| 4 | C1-C2-C3-O4 -5°; C2-C3-O4-H29 83°; C2-C3-C5-C6 56°; C6-C7-S8-C9 159°; C7-S8-C9-O10 76°; hydrogen bond O4-H···O24 2.16 Å | 3.76 |
| 5 | C1-C2-C3-O4 119°; C2-C3-O4-H29 -46°; C2-C3-C5-C6 73°; C6-C7-S8-C9 124°; C7-S8-C9-O10 155°; C3 on C5 equatorial; S8 on C7 equatorial; C14 on C13 equatorial; C22 on C21 axial | 4.11 |

### C=C[C@@H](O)[C@H]1C[C@@H](SCOCC)[C@@H](C(=O)C2(N)CCC2)[C@H](CC)O1

| conformer | shape | ΔE (kcal/mol) |
| --- | --- | --- |
| 1 | C1-C2-C3-O4 124°; C2-C3-O4-H29 88°; C2-C3-C5-C6 175°; C6-C7-S8-C9 -117°; C7-S8-C9-O10 -58°; C3 on C5 equatorial; S8 on C7 equatorial; C14 on C13 axial; C22 on C21 axial; hydrogen bond O4-H···O24 2.21 Å | 0.00 |
| 2 | C1-C2-C3-O4 -5°; C2-C3-O4-H29 -56°; C2-C3-C5-C6 -60°; C6-C7-S8-C9 -92°; C7-S8-C9-O10 116°; C3 on C5 equatorial; S8 on C7 equatorial; C14 on C13 axial; C22 on C21 axial | 4.45 |
| 3 | C1-C2-C3-O4 132°; C2-C3-O4-H29 -53°; C2-C3-C5-C6 -50°; C6-C7-S8-C9 65°; C7-S8-C9-O10 -71° | 5.72 |
| 4 | C1-C2-C3-O4 122°; C2-C3-O4-H29 -48°; C2-C3-C5-C6 -55°; C6-C7-S8-C9 -96°; C7-S8-C9-O10 65°; C3 on C5 equatorial; S8 on C7 equatorial; C14 on C13 axial; C22 on C21 axial | 6.12 |
| 5 | C1-C2-C3-O4 9°; C2-C3-O4-H29 -163°; C2-C3-C5-C6 -54°; C6-C7-S8-C9 -62°; C7-S8-C9-O10 82°; C3 on C5 equatorial; S8 on C7 equatorial; C14 on C13 axial; C22 on C21 axial | 6.87 |

### C=C[C@@H](O)[C@@H]1CC[C@@H](C(=O)N[C@@H]2Cc3scnc32)C[C@@H]1OC

| conformer | shape | ΔE (kcal/mol) |
| --- | --- | --- |
| 1 | C1-C2-C3-O4 -3°; C2-C3-O4-H27 169°; C2-C3-C5-C6 -70°; C7-C8-C9-O10 61°; C8-C9-N11-C12 180°; C3 on C5 equatorial; C9 on C8 equatorial; O21 on C20 axial; hydrogen bond O4-H···O21 1.93 Å | 0.00 |
| 2 | C1-C2-C3-O4 121°; C2-C3-O4-H27 -56°; C2-C3-C5-C6 179°; C7-C8-C9-O10 73°; C8-C9-N11-C12 176°; C3 on C5 equatorial; C9 on C8 equatorial; O21 on C20 axial | 1.10 |
| 3 | C1-C2-C3-O4 136°; C2-C3-O4-H27 167°; C2-C3-C5-C6 -65°; C7-C8-C9-O10 -175°; C8-C9-N11-C12 180°; C3 on C5 equatorial; C9 on C8 equatorial; O21 on C20 axial; hydrogen bond O4-H···O21 1.91 Å | 1.48 |
| 4 | C1-C2-C3-O4 119°; C2-C3-O4-H27 -52°; C2-C3-C5-C6 54°; C7-C8-C9-O10 57°; C8-C9-N11-C12 179°; C3 on C5 equatorial; C9 on C8 equatorial; O21 on C20 axial | 2.54 |
| 5 | C1-C2-C3-O4 2°; C2-C3-O4-H27 -55°; C2-C3-C5-C6 68°; C7-C8-C9-O10 74°; C8-C9-N11-C12 178°; C3 on C5 equatorial; C9 on C8 equatorial; O21 on C20 axial | 3.66 |

### C=C[C@@H](O)[C@@H]1CC[C@H](C(=O)N[C@H]2Cc3scnc32)C[C@@H]1OC

| conformer | shape | ΔE (kcal/mol) |
| --- | --- | --- |
| 1 | C1-C2-C3-O4 -8°; C2-C3-O4-H27 -66°; C2-C3-C5-C6 -71°; C7-C8-C9-O10 -76°; C8-C9-N11-C12 -178°; C3 on C5 axial; C9 on C8 equatorial; O21 on C20 equatorial | 0.00 |
| 2 | C1-C2-C3-O4 123°; C2-C3-O4-H27 -56°; C2-C3-C5-C6 -177°; C7-C8-C9-O10 -152°; C8-C9-N11-C12 -177° | 0.15 |
| 3 | C1-C2-C3-O4 0°; C2-C3-O4-H27 58°; C2-C3-C5-C6 -177°; C7-C8-C9-O10 -46°; C8-C9-N11-C12 176°; C3 on C5 axial; C9 on C8 equatorial; O21 on C20 equatorial | 0.53 |
| 4 | C1-C2-C3-O4 123°; C2-C3-O4-H27 -59°; C2-C3-C5-C6 -68°; C7-C8-C9-O10 -107°; C8-C9-N11-C12 -177°; C3 on C5 axial; C9 on C8 equatorial; O21 on C20 equatorial | 0.56 |
| 5 | C1-C2-C3-O4 -3°; C2-C3-O4-H27 178°; C2-C3-C5-C6 -72°; C7-C8-C9-O10 139°; C8-C9-N11-C12 -177°; hydrogen bond O4-H···O21 1.94 Å | 2.02 |